## Enthalpies of isomers (computed, isolated molecules, 298.15 K)

### C7H15BrN2 (±0.5 kcal/mol)

isomer,ΔH relative to the lowest isomer listed (kcal/mol)
CN(C)[C@@H]1CCC[C@@H](Br)N1,0.0
NN[C@@H]1CCCC[C@@H](Br)C1,17.7
CN(C)[C@@H](N)C1(Br)CCC1,24.3
CC(C)N1CCN(Br)CC1,25.7
CN(C)N1CCC(Br)CC1,25.9
CN(C)C1CCN(Br)CC1,28.8

### C6H8O2 (±0.4 kcal/mol)

isomer,ΔH relative to the lowest isomer listed (kcal/mol)
C=C(C)C(=O)CC=O,0.0
C=CC(=C)C(=O)OC,2.2
CCOc1ccco1,4.9
COC1C=COC=C1,20.0
CC#CC[C@@H](O)C=O,24.3
COC(=O)C1=C[C@@H]1C,35.5

### C9H16O2 (±0.2 kcal/mol)

isomer,ΔH relative to the lowest isomer listed (kcal/mol)
CC(C)[C@@H]1CCC(=O)[C@H](O)C1,0.0
CC(C)[C@@H]1CCC(=O)[C@@H](O)C1,3.6

### C6H10O2S (±0.19 kcal/mol)

isomer,ΔH relative to the lowest isomer listed (kcal/mol)
CC(=O)C/C=C(\O)CS,0.0
CC(=O)C/C=C(/O)CS,3.3

### C14H27FN2OSSi (±0.3 kcal/mol)

isomer,ΔH relative to the lowest isomer listed (kcal/mol)
C[Si](C)(C)[C@@H]1C[C@@H]2C[C@@H](F)C[C@]2(N[C@H]2COCSC2)N1,0.0
C[Si](C)(C)[C@@H]1C[C@@H]2C[C@H](F)C[C@]2(N[C@@H]2COCSC2)N1,0.9
C[Si](C)(C)[C@@H]1C[C@@H]2C[C@H](F)C[C@@]2(N[C@H]2COCSC2)N1,10.0
C[Si](C)(C)[C@@H]1C[C@@H]2C[C@@H](F)C[C@@]2(N[C@@H]2COCSC2)N1,10.3

### C12H14F3NO2 (±0.3 kcal/mol)

isomer,ΔH relative to the lowest isomer listed (kcal/mol)
CO/C(COC(F)(F)F)=N/CCc1ccccc1,0.0
CO/C(COC(F)(F)F)=N\CCc1ccccc1,3.3